Computed conformers (isolated molecules, atoms numbered as in the SMILES, hydrogens last, from a machine-learned potential, ±0.004 eV)

**CC#CCC(=O)O[C@H](C)Cc1ccc(OC)cc1**

conformer: shape, energy above the lowest (eV)
1: C3-C4-C5-O6 -150°; C4-C5-O7-C8 179°; C5-O7-C8-C9 -86°; O7-C8-C10-C11 -67°; C8-C10-C11-C12 -98°, 0.000
2: C3-C4-C5-O6 -132°; C4-C5-O7-C8 -179°; C5-O7-C8-C9 -158°; O7-C8-C10-C11 -174°; C8-C10-C11-C12 -103°, 0.018
3: C3-C4-C5-O6 0°; C4-C5-O7-C8 -177°; C5-O7-C8-C9 -163°; O7-C8-C10-C11 52°; C8-C10-C11-C12 -91°, 0.037
4: C3-C4-C5-O6 5°; C4-C5-O7-C8 -179°; C5-O7-C8-C9 -82°; O7-C8-C10-C11 -175°; C8-C10-C11-C12 -107°, 0.039
5: C3-C4-C5-O6 132°; C4-C5-O7-C8 -179°; C5-O7-C8-C9 -81°; O7-C8-C10-C11 -173°; C8-C10-C11-C12 74°, 0.044

**OB(O)c1cccc(F)c1**

1: H11-O1-B2-O3 0°; O1-B2-O3-H12 -180°; O1-B2-C4-C5 -179°, 0.000
2: H11-O1-B2-O3 179°; O1-B2-O3-H12 0°; O1-B2-C4-C5 178°, 0.006

**CCC(C)(C)c1cnc2nc[nH]c2c1**

1: C1-C2-C3-C4 64°; C2-C3-C6-C7 -58°, 0.000
2: C1-C2-C3-C4 -60°; C2-C3-C6-C7 -65°, 0.048
3: C1-C2-C3-C4 -61°; C2-C3-C6-C7 -109°, 0.066
4: C1-C2-C3-C4 -60°; C2-C3-C6-C7 0°, 0.094